# Proton affinities of CCOc1cc(N)cc(C(C)(C)C)n1, calculated (isolated molecules, 298.15 K, ±2 kJ/mol)

ion formed: atom, proton affinity (kJ/mol)
CCOc1cc(N)cc(C(C)(C)C)[nH+]1: N, 1005.0
CCOc1cc([NH3+])cc(C(C)(C)C)n1: N, 870.5
CC[OH+]c1cc(N)cc(C(C)(C)C)n1: O, 831.2